## Computed electron affinities of radicals (gas phase, 298.15 K, from a machine-learned potential, ±1.8 kJ/mol)

{"radical": "[CH2]C(=O)C=C=CC", "anion": "[CH2-]C(=O)C=C=CC", "electron_affinity_kj_per_mol": 179.9}